A distorted molecule, computed positions (Å) and forces (eV/Å, ±0.009). Atoms in the order of the SMILES, hydrogens last

# C[S@](=O)/C=C\Cc1ccc(F)cc1

Energy above the relaxed shape: 3.727 eV

atom x y z Fx Fy Fz
C1 3.015 -1.976 0.145 0.000 0.007 -0.005
S2 1.786 -2.346 -1.117 0.036 -0.029 0.002
O3 1.668 -1.125 -1.951 -0.062 0.027 -0.007
C4 0.425 -2.458 0.015 -0.044 0.009 -0.008
C5 -0.732 -1.794 -0.033 0.068 -0.586 0.097
C6 -1.168 -0.729 -1.000 1.175 -5.153 -3.043
C7 -0.781 0.476 -0.549 -11.500 4.747 6.522
C8 -2.207 1.147 0.343 2.422 -0.024 -0.741
C9 -2.137 2.380 0.983 -0.917 -1.982 -0.751
C10 -0.951 3.086 0.920 2.124 0.217 -0.640
F11 -0.873 4.280 1.535 -0.133 -0.066 0.004
C12 0.158 2.608 0.245 -1.272 1.348 1.178
C13 0.071 1.372 -0.385 6.849 1.428 -1.823
H14 3.964 -1.864 -0.376 -0.021 -0.004 0.010
H15 3.071 -2.799 0.855 0.002 -0.002 -0.003
H16 2.733 -1.048 0.637 0.006 0.003 0.001
H17 0.595 -3.212 0.776 0.000 0.029 0.017
H18 -1.444 -2.027 0.752 -0.021 0.047 -0.018
H19 -0.541 -0.736 -1.886 -0.014 -1.380 -0.824
H20 -2.197 -0.940 -1.297 0.037 0.741 0.222
H21 -3.132 0.585 0.374 -0.028 -0.146 -0.109
H22 -2.981 2.794 1.515 -0.085 0.027 0.024
H23 1.061 3.200 0.213 -0.052 -0.133 -0.049
H24 0.922 0.971 -0.921 1.426 0.877 -0.055

Bond to hydrogen, length, relaxed length, force on H away from its neighbour:
C1–H14 1.088 1.088 -0.024
C1–H15 1.088 1.088 0.000
C1–H16 1.088 1.088 0.001
C4–H17 1.085 1.085 -0.008
C5–H18 1.085 1.085 -0.009
C6–H19 1.085 1.085 0.673
C6–H20 1.092 1.092 -0.239
C8–H21 1.083 1.083 0.097
C9–H22 1.080 1.080 0.089
C12–H23 1.080 1.080 -0.115
C13–H24 1.083 1.083 0.823